Conformers, calculated (isolated molecules, atoms numbered as in the SMILES, hydrogens last, machine-learned potential, ±0.1 kcal/mol):

c1ccc2c(/N=N/[C@]34CCCC[C@H]3CCOC4)cncc2c1

conformer: shape | energy above the lowest (kcal/mol)
1: C4-C5-N6-N7 144°; N6-N7-C8-C9 -98°; N7 on C8 equatorial; C17 on C8 axial; C14 on C13 equatorial; N7 on C8 axial; C9 on C8 equatorial; C12 on C13 axial | 0.00
2: C4-C5-N6-N7 -148°; N6-N7-C8-C9 -71°; N7 on C8 equatorial; C17 on C8 axial; C14 on C13 equatorial; N7 on C8 axial; C9 on C8 equatorial; C12 on C13 axial | 0.69
3: C4-C5-N6-N7 148°; N6-N7-C8-C9 95°; N7 on C8 equatorial; C17 on C8 axial; C14 on C13 equatorial; N7 on C8 axial; C9 on C8 equatorial; C12 on C13 axial | 0.81
4: C4-C5-N6-N7 -39°; N6-N7-C8-C9 97°; N7 on C8 equatorial; C17 on C8 axial; C14 on C13 equatorial; N7 on C8 axial; C9 on C8 equatorial; C12 on C13 axial | 0.97

c1ccc2c(/N=N/[C@]34CCCC[C@@H]3CCOC4)cncc2c1

1: C4-C5-N6-N7 147°; N6-N7-C8-C9 -80°; N7 on C8 axial; C17 on C8 equatorial; C14 on C13 equatorial; N7 on C8 axial; C9 on C8 equatorial; C12 on C13 equatorial | 0.00
2: C4-C5-N6-N7 144°; N6-N7-C8-C9 -92°; N7 on C8 axial; C17 on C8 equatorial; C14 on C13 equatorial; N7 on C8 axial; C9 on C8 equatorial; C12 on C13 equatorial | 0.01
3: C4-C5-N6-N7 150°; N6-N7-C8-C9 -71°; N7 on C8 axial; C17 on C8 equatorial; C14 on C13 equatorial; N7 on C8 axial; C9 on C8 equatorial; C12 on C13 equatorial | 0.07
4: C4-C5-N6-N7 -149°; N6-N7-C8-C9 -60°; N7 on C8 axial; C17 on C8 equatorial; C14 on C13 equatorial; N7 on C8 axial; C9 on C8 equatorial; C12 on C13 equatorial | 0.11

c1ccc2c(/N=N/C3CCCCC3)ccnc2c1

1: C4-C5-N6-N7 155°; N6-N7-C8-C9 122°; N7 on C8 equatorial | 0.00
2: C4-C5-N6-N7 -148°; N6-N7-C8-C9 130°; N7 on C8 equatorial | 0.09
3: C4-C5-N6-N7 -163°; N6-N7-C8-C9 112°; N7 on C8 equatorial | 0.09
4: C4-C5-N6-N7 -153°; N6-N7-C8-C9 118°; N7 on C8 axial | 1.03

c1ccc2c(/N=N/c3cncnn3)ccnc2c1

1: C4-C5-N6-N7 -168°; N6-N7-C8-C9 19° | 0.00
2: C4-C5-N6-N7 -178°; N6-N7-C8-C9 20° | 0.00

c1ccc2c(N[C@H]3CCc4cocc43)cncc2c1

1: C4-C5-N6-C7 170°; C5-N6-C7-C8 178° | 0.00
2: C4-C5-N6-C7 168°; C5-N6-C7-C8 -179° | 0.50
3: C4-C5-N6-C7 -168°; C5-N6-C7-C8 65° | 0.56
4: C4-C5-N6-C7 -173°; C5-N6-C7-C8 167° | 0.94
5: C4-C5-N6-C7 -75°; C5-N6-C7-C8 176° | 1.30

c1ccc2c(NCC3CCOCC3)cccc2c1

1: C4-C5-N6-C7 166°; C5-N6-C7-C8 -67°; N6-C7-C8-C9 -61°; C7 on C8 equatorial | 0.00
2: C4-C5-N6-C7 -173°; C5-N6-C7-C8 -85°; N6-C7-C8-C9 -64°; C7 on C8 equatorial | 0.09
3: C4-C5-N6-C7 -174°; C5-N6-C7-C8 178°; N6-C7-C8-C9 172°; C7 on C8 equatorial | 0.25
4: C4-C5-N6-C7 173°; C5-N6-C7-C8 -178°; N6-C7-C8-C9 -60°; C7 on C8 equatorial | 0.74
5: C4-C5-N6-C7 76°; C5-N6-C7-C8 -172°; N6-C7-C8-C9 64°; C7 on C8 equatorial | 1.93